Computed positions (Å), relaxed molecules. Atoms in no particular order

23
C6H14O2S
C 1.473 -0.007 -0.199
H 1.753 3.702 -0.587
C -0.570 -2.169 -1.017
H -1.071 -1.956 1.075
H 2.214 -0.772 0.035
H -1.347 -1.523 -1.421
H 1.284 -0.016 -1.270
C 1.291 2.728 -0.733
H 1.352 2.461 -1.786
O -0.777 0.572 0.049
H 0.255 2.751 -0.416
C -2.062 0.472 0.640
H -2.608 1.361 0.340
H -0.927 -3.197 -1.054
C 0.191 -0.322 0.573
H 0.296 -2.099 -1.674
H 0.853 0.717 2.032
H 0.594 -2.394 0.795
O 0.373 -0.119 1.945
H -2.599 -0.409 0.283
H -1.993 0.438 1.727
S 2.245 1.560 0.254
C -0.223 -1.779 0.413

SMILES: CC[C@@](O)(CSC)OC


11
C4H5FO
C 0.813 1.453 0.900
C 0.831 0.353 0.153
O -1.513 0.216 0.294
H -0.068 1.925 1.306
C -0.383 -1.472 -0.953
H 1.772 -0.037 -0.205
C -0.382 -0.361 -0.207
H 0.548 -1.877 -1.315
H -1.300 -1.985 -1.205
F 1.949 2.088 1.214
H -2.270 -0.305 0.019

SMILES: C=C(O)/C=C/F